Calculated positions (Å), a relaxed molecule. Atoms in no particular order

22
C6H11F2N3
C -0.552 1.140 0.416
H 1.691 -1.553 -1.871
N -0.430 2.559 0.133
C 0.570 0.400 -0.332
H -2.021 -0.496 0.242
C 0.688 -1.726 -1.456
F -2.040 0.710 -1.349
H 1.265 -2.615 0.942
H -0.597 2.714 -0.853
H -1.130 3.083 0.644
C 1.421 -1.547 0.811
H 0.456 0.668 -1.383
C -1.909 0.556 -0.003
H -0.052 -1.388 -2.179
H 0.560 -2.796 -1.310
H 1.527 0.809 0.007
N 0.486 -1.044 -0.186
N -0.326 0.763 3.007
F -2.906 1.265 0.576
H 1.254 -1.060 1.768
H 2.467 -1.382 0.511
C -0.423 0.938 1.869

Bonds of each atom but hydrogen, with their lengths:
C1: N3 1.452, C4 1.538, C13 1.536, C22 1.473
N3: C1 1.452, H9 1.012, H10 1.013
C4: C1 1.538, H12 1.091, H16 1.095, N17 1.454
C6: H2 1.099, H14 1.088, H15 1.087, N17 1.456
F7: C13 1.361
C11: H8 1.087, N17 1.456, H20 1.087, H21 1.101
C13: C1 1.536, H5 1.086, F7 1.361, F19 1.353
N17: C4 1.454, C6 1.456, C11 1.456
N18: C22 1.155
F19: C13 1.353
C22: C1 1.473, N18 1.155

Triple bond: N18#C22

SMILES: CN(C)C[C@](N)(C#N)C(F)F

Atoms in the order of the SMILES: C6, N17, C11, C4, C1, N3, C22, N18, C13, F19, F7